Electron affinities of radicals, calculated (gas phase, 298.15 K, machine-learned potential, ±2 kJ/mol)

| radical | anion | electron affinity (kJ/mol) |
| --- | --- | --- |
| [NH]C(=O)CS(=O)(=O)NCC1CC1 | [NH-]C(=O)CS(=O)(=O)NCC1CC1 | 359 |
| NC(=O)[CH]S(=O)(=O)NCC1CC1 | NC(=O)[CH-]S(=O)(=O)NCC1CC1 | 290 |
| NC(=O)CS(=O)(=O)[N]CC1CC1 | NC(=O)CS(=O)(=O)[N-]CC1CC1 | 335 |